Acidities, calculated (isolated molecules, 298.15 K, ±2 kJ/mol)

O=CCC=C=C[N+](=O)[O-]

ion formed: atom | deprotonation enthalpy (kJ/mol)
O=C[CH-]C=C=C[N+](=O)[O-]: C | 1384.9

O=[N+]([O-])CC=C=CCO

O=[N+]([O-])[CH-]C=C=CCO: C | 1411.6
O=[N+]([O-])CC=C=CC[O-]: O | 1522.8

OCC=C=CCB(O)O

[O-]B(O)CC=C=CCO: O | 1468.0

OCCCC=C=CCF

[O-]CCCC=C=CCF: O | 1549.6

SC=C=CCC1CC1

[S-]C=C=CCC1CC1: S | 1436.0

SCC=C=CC1CO1

[S-]CC=C=CC1CO1: S | 1448.4

C#CC=C=C

[C-]#CC=C=C: C | 1562.1

C#CC=C=CCC(=O)O

C#CC=C=CCC(=O)[O-]: O | 1412.4
C#CC=C=C[CH-]C(=O)O: C | 1455.7
[C-]#CC=C=CCC(=O)O: C | 1525.4